## Reaction enthalpies from bond strengths (calculated, gas phase, 298.15 K, bond dissociation enthalpies in kcal/mol, ±0.5 kcal/mol)

OCCCC(=S)C(F)F + hydrogen bromide (Br) -> FC(F)C(=S)CBr + ethanol (CCO); broken C-C in OCCCC(=S)C(F)F 71.6, Br-H in hydrogen bromide (Br) 87.2; formed C-Br in FC(F)C(=S)CBr 47.8, C-H in ethanol (CCO) 101.9; ΔH 158.8 - 149.7 = 9.1 kcal/mol